Bond dissociation enthalpies (calculated, isolated molecules, 298.15 K, ±1.8 kJ/mol):

CC(F)CC=O

bond: radicals formed; bond dissociation enthalpy (kJ/mol)
C-F: C[CH]CC=O + [F]; 478
C-H: [CH2]C(F)CC=O + [H]; 432
C-H: C[C](F)CC=O + [H]; 413
C-C: [CH3] + O=CC[CH]F; 389
C-H: CC(F)[CH]C=O + [H]; 387
C-H: CC(F)C[C]=O + [H]; 375
C-C: [CH2]C(C)F + [CH]=O; 352
C-C: C[CH]F + [CH2]C=O; 351

CC(N)CC=O

C-H: [CH2]C(N)CC=O + [H]; 428
N-H: CC([NH])CC=O + [H]; 425
C-H: CC(N)[CH]C=O + [H]; 388
C-H: C[C](N)CC=O + [H]; 382
C-H: CC(N)C[C]=O + [H]; 375
C-N: C[CH]CC=O + [NH2]; 365
C-C: [CH2]C(C)N + [CH]=O; 358
C-C: [CH3] + N[CH]CC=O; 348
C-C: C[CH]N + [CH2]C=O; 324

CC(O)CC=O

O-H: CC([O])CC=O + [H]; 453
C-H: [CH2]C(O)CC=O + [H]; 430
C-O: C[CH]CC=O + [OH]; 408
C-H: C[C](O)CC=O + [H]; 393
C-H: CC(O)[CH]C=O + [H]; 389
C-H: CC(O)C[C]=O + [H]; 376
C-C: [CH3] + O=CC[CH]O; 365
C-C: [CH2]C(C)O + [CH]=O; 361
C-C: C[CH]O + [CH2]C=O; 342